## Computed acidities (gas phase, 298.15 K, ±0.5 kcal/mol)

### N#CC1=CCCC1CO

ion formed	atom	deprotonation enthalpy (kcal/mol)
N#CC1=CCCC1C[O-]	O	365.2

### C#CCCCCCCN

ion formed	atom	deprotonation enthalpy (kcal/mol)
[C-]#CCCCCCCN	C	373.7
C#CCCCCCC[NH-]	N	390.9

### COC(=O)C(N)CN

ion formed	atom	deprotonation enthalpy (kcal/mol)
COC(=O)[C-](N)CN	C	369.6
COC(=O)C([NH-])CN	N	382.5
COC(=O)C(N)C[NH-]	N	383.8